Tautomeric equilibria (computed, isolated molecules, 298.15 K, machine-learned potential, ±2 kJ/mol)

tautomer A	tautomer B	ΔH (A to B) (kJ/mol)	ΔG (A to B) (kJ/mol)	B at equilibrium (%)
Cc1ccc(C(CS)N=O)cc1	C=c1ccc(=C(CS)NO)cc1	64	68	<1
Cc1ccc(C(CS)N=O)cc1	Cc1ccc(C(CS)=NO)cc1	-67	-66	>99
NC(=O)COC(=O)C(N)C=O	NC(=O)COC(=O)C(N)=CO	2	-1	57
NC(=O)COC(=O)C(N)C=O	NC(O)=COC(=O)C(N)=CO	108	108	<1
NC(=O)COC(=O)C(N)C=O	N=C(O)COC(=O)C(=N)CO	75	75	<1
O=C(CCF)C(=O)CB(O)O	O=C(CCF)C(O)=CB(O)O	-1	-1	63
O=C(CCF)C(=O)CB(O)O	O=C(CB(O)O)C(O)=CCF	7	7	7
O=C(CCF)C(=O)CB(O)O	OB(O)C=C(O)C(O)=CCF	42	44	<1
CC(=O)OCC(=O)COC(C)=O	C=C(O)OC=C(O)COC(=C)O	255	256	<1
CC(=O)OCC(=O)COC(C)=O	C=C(O)OCC(=O)COC(C)=O	109	109	<1
CC(=O)OCC(=O)COC(C)=O	C=C(O)OC=C(O)COC(C)=O	143	142	<1
CC(=O)OCC(=O)COC(C)=O	C=C(O)OCC(O)=COC(C)=O	152	153	<1